**Calculated tautomers (gas phase, 298.15 K, ±2 kJ/mol)**

tautomer A	tautomer B	ΔH (A to B) (kJ/mol)	ΔG (A to B) (kJ/mol)	B at equilibrium (%)
CC(O)=COC(O)=NCCN	CC(=O)COC(=O)NCCN	-117	-122	>99
C=C(O)COC(=O)NCCN	CC(=O)COC(=O)NCCN	-46	-51	>99
C=C(O)COC(O)=NCCN	CC(=O)COC(=O)NCCN	-117	-123	>99
CC(=O)COC(O)=NCCN	CC(=O)COC(=O)NCCN	-83	-84	>99